Conformers, calculated (gas phase, atoms numbered as in the SMILES, hydrogens last, from a machine-learned potential, ±0.1 kcal/mol):

CC(=O)N[C@@H]1CN[C@]2(C(F)(F)F)SCC[C@@H](B(O)O)[C@H]12:

{"conformer": "1", "shape": "C1-C2-N4-C5 180°; C2-N4-C5-C6 -157°; N7-C8-C9-F10 -177°; C15-C16-B17-O18 98°; C16-B17-O18-H34 -179°", "relative_energy_kcal_per_mol": 0.00}
{"conformer": "2", "shape": "C1-C2-N4-C5 15°; C2-N4-C5-C6 -156°; N7-C8-C9-F10 48°; C15-C16-B17-O18 -98°; C16-B17-O18-H34 -169°; N7 on C8 axial; C9 on C8 equatorial; B17 on C16 equatorial; C5 on C20 equatorial", "relative_energy_kcal_per_mol": 4.13}
{"conformer": "3", "shape": "C1-C2-N4-C5 176°; C2-N4-C5-C6 -137°; N7-C8-C9-F10 -69°; C15-C16-B17-O18 81°; C16-B17-O18-H34 -179°; N7 on C8 axial; C9 on C8 equatorial; B17 on C16 equatorial; C5 on C20 equatorial", "relative_energy_kcal_per_mol": 5.45}
{"conformer": "4", "shape": "C1-C2-N4-C5 177°; C2-N4-C5-C6 -158°; N7-C8-C9-F10 -67°; C15-C16-B17-O18 97°; C16-B17-O18-H34 19°; N7 on C8 axial; C9 on C8 equatorial; B17 on C16 equatorial; C5 on C20 equatorial; hydrogen bond O18-H···O3 2.30 Å", "relative_energy_kcal_per_mol": 5.78}
{"conformer": "5", "shape": "C1-C2-N4-C5 176°; C2-N4-C5-C6 -158°; N7-C8-C9-F10 -54°; C15-C16-B17-O18 75°; C16-B17-O18-H34 19°", "relative_energy_kcal_per_mol": 5.79}

CC(C)[C@@H]1C[C@@](CN)(B(O)O)[C@H](C(=O)Nc2cnsn2)S1:

{"conformer": "1", "shape": "C1-C2-C4-C5 176°; C5-C6-C7-N8 59°; C6-C7-N8-H34 -77°; C5-C6-B9-O10 -85°; C6-B9-O10-H36 -4°; hydrogen bond O10-H···N8 1.88 Å; hydrogen bond N15-H···O11 2.11 Å", "relative_energy_kcal_per_mol": 0.00}
{"conformer": "2", "shape": "C1-C2-C4-C5 -58°; C5-C6-C7-N8 -168°; C6-C7-N8-H34 -57°; C5-C6-B9-O10 166°; C6-B9-O10-H36 -178°; hydrogen bond N8-H···O10 2.28 Å; hydrogen bond N15-H···N8 1.99 Å", "relative_energy_kcal_per_mol": 2.83}
{"conformer": "3", "shape": "C1-C2-C4-C5 179°; C5-C6-C7-N8 173°; C6-C7-N8-H34 73°; C5-C6-B9-O10 130°; C6-B9-O10-H36 178°", "relative_energy_kcal_per_mol": 7.14}
{"conformer": "4", "shape": "C1-C2-C4-C5 -176°; C5-C6-C7-N8 58°; C6-C7-N8-H34 -168°; C5-C6-B9-O10 -125°; C6-B9-O10-H36 -176°", "relative_energy_kcal_per_mol": 7.15}
{"conformer": "5", "shape": "C1-C2-C4-C5 179°; C5-C6-C7-N8 -167°; C6-C7-N8-H34 76°; C5-C6-B9-O10 -20°; C6-B9-O10-H36 -176°", "relative_energy_kcal_per_mol": 7.34}

CC(C)[C@@H]1C[C@](CN)(B(O)O)[C@H](C(=O)Nc2cnsn2)S1:

{"conformer": "1", "shape": "C1-C2-C4-C5 -58°; C5-C6-C7-N8 -56°; C6-C7-N8-H34 -78°; C5-C6-B9-O10 123°; C6-B9-O10-H36 -179°; hydrogen bond N8-H···O10 2.28 Å; hydrogen bond O11-H···O14 1.83 Å", "relative_energy_kcal_per_mol": 0.00}
{"conformer": "2", "shape": "C1-C2-C4-C5 63°; C5-C6-C7-N8 -68°; C6-C7-N8-H34 77°; C5-C6-B9-O10 176°; C6-B9-O10-H36 180°", "relative_energy_kcal_per_mol": 3.15}
{"conformer": "3", "shape": "C1-C2-C4-C5 -64°; C5-C6-C7-N8 171°; C6-C7-N8-H34 154°; C5-C6-B9-O10 6°; C6-B9-O10-H36 176°; hydrogen bond O11-H···N8 2.04 Å", "relative_energy_kcal_per_mol": 3.45}
{"conformer": "4", "shape": "C1-C2-C4-C5 -59°; C5-C6-C7-N8 40°; C6-C7-N8-H34 -170°; C5-C6-B9-O10 14°; C6-B9-O10-H36 175°", "relative_energy_kcal_per_mol": 4.20}
{"conformer": "5", "shape": "C1-C2-C4-C5 -67°; C5-C6-C7-N8 -57°; C6-C7-N8-H34 -60°; C5-C6-B9-O10 105°; C6-B9-O10-H36 180°; hydrogen bond N8-H···O10 2.24 Å", "relative_energy_kcal_per_mol": 5.92}

C=C(F)CO/C=C/CN:

{"conformer": "1", "shape": "C1-C2-C4-O5 -1°; C2-C4-O5-C6 180°; C4-O5-C6-C7 -1°; C6-C7-C8-N9 -121°; C7-C8-N9-H18 65°", "relative_energy_kcal_per_mol": 0.00}
{"conformer": "2", "shape": "C1-C2-C4-O5 0°; C2-C4-O5-C6 180°; C4-O5-C6-C7 0°; C6-C7-C8-N9 115°; C7-C8-N9-H18 -52°", "relative_energy_kcal_per_mol": 0.24}
{"conformer": "3", "shape": "C1-C2-C4-O5 117°; C2-C4-O5-C6 178°; C4-O5-C6-C7 2°; C6-C7-C8-N9 121°; C7-C8-N9-H18 177°", "relative_energy_kcal_per_mol": 0.59}
{"conformer": "4", "shape": "C1-C2-C4-O5 -5°; C2-C4-O5-C6 -83°; C4-O5-C6-C7 6°; C6-C7-C8-N9 119°; C7-C8-N9-H18 177°", "relative_energy_kcal_per_mol": 0.75}
{"conformer": "5", "shape": "C1-C2-C4-O5 3°; C2-C4-O5-C6 83°; C4-O5-C6-C7 -6°; C6-C7-C8-N9 121°; C7-C8-N9-H18 178°", "relative_energy_kcal_per_mol": 0.79}

C=C(F)CO/C=C\CN:

{"conformer": "1", "shape": "C1-C2-C4-O5 3°; C2-C4-O5-C6 79°; C4-O5-C6-C7 -154°; C6-C7-C8-N9 94°; C7-C8-N9-H18 178°", "relative_energy_kcal_per_mol": 0.00}
{"conformer": "2", "shape": "C1-C2-C4-O5 -120°; C2-C4-O5-C6 69°; C4-O5-C6-C7 -154°; C6-C7-C8-N9 126°; C7-C8-N9-H18 -66°", "relative_energy_kcal_per_mol": 0.26}
{"conformer": "3", "shape": "C1-C2-C4-O5 -1°; C2-C4-O5-C6 177°; C4-O5-C6-C7 165°; C6-C7-C8-N9 -131°; C7-C8-N9-H18 64°", "relative_energy_kcal_per_mol": 0.42}
{"conformer": "4", "shape": "C1-C2-C4-O5 -1°; C2-C4-O5-C6 177°; C4-O5-C6-C7 170°; C6-C7-C8-N9 113°; C7-C8-N9-H18 61°", "relative_energy_kcal_per_mol": 0.55}
{"conformer": "5", "shape": "C1-C2-C4-O5 117°; C2-C4-O5-C6 -72°; C4-O5-C6-C7 157°; C6-C7-C8-N9 122°; C7-C8-N9-H18 177°", "relative_energy_kcal_per_mol": 0.60}

COC(=O)CC(N)CC(=O)OC:

{"conformer": "1", "shape": "C1-O2-C3-O4 0°; O2-C3-C5-C6 -175°; C3-C5-C6-N7 63°; C5-C6-N7-H19 -63°; C5-C6-C8-C9 -66°", "relative_energy_kcal_per_mol": 0.00}
{"conformer": "2", "shape": "C1-O2-C3-O4 1°; O2-C3-C5-C6 -176°; C3-C5-C6-N7 -62°; C5-C6-N7-H19 70°; C5-C6-C8-C9 65°; hydrogen bond N7-H···O4 2.29 Å", "relative_energy_kcal_per_mol": 0.74}
{"conformer": "3", "shape": "C1-O2-C3-O4 -1°; O2-C3-C5-C6 171°; C3-C5-C6-N7 169°; C5-C6-N7-H19 66°; C5-C6-C8-C9 176°", "relative_energy_kcal_per_mol": 0.80}
{"conformer": "4", "shape": "C1-O2-C3-O4 0°; O2-C3-C5-C6 84°; C3-C5-C6-N7 -175°; C5-C6-N7-H19 57°; C5-C6-C8-C9 -176°; hydrogen bond N7-H···O10 2.29 Å", "relative_energy_kcal_per_mol": 0.91}
{"conformer": "5", "shape": "C1-O2-C3-O4 0°; O2-C3-C5-C6 -175°; C3-C5-C6-N7 62°; C5-C6-N7-H19 167°; C5-C6-C8-C9 166°", "relative_energy_kcal_per_mol": 1.03}